# Conformers (calculated, gas phase, atoms numbered as in the SMILES, hydrogens last, from a machine-learned potential, ±0.1 kcal/mol)

## CCO[C@H](F)[Si@@](C)(C[C@@H](C)Sc1ccccn1)C1CCC1

conformer: shape | energy above the lowest (kcal/mol)
- 1: C1-C2-O3-C4 -179°; C2-O3-C4-F5 -73°; O3-C4-Si6-C7 178°; C4-Si6-C8-C9 -86°; Si6-C8-C9-C10 -76° | 0.00
- 2: C1-C2-O3-C4 -172°; C2-O3-C4-F5 -69°; O3-C4-Si6-C7 -171°; C4-Si6-C8-C9 -66°; Si6-C8-C9-C10 82° | 1.59
- 3: C1-C2-O3-C4 94°; C2-O3-C4-F5 -70°; O3-C4-Si6-C7 51°; C4-Si6-C8-C9 -175°; Si6-C8-C9-C10 166° | 2.73
- 4: C1-C2-O3-C4 -86°; C2-O3-C4-F5 -75°; O3-C4-Si6-C7 55°; C4-Si6-C8-C9 38°; Si6-C8-C9-C10 64° | 3.25
- 5: C1-C2-O3-C4 -177°; C2-O3-C4-F5 -69°; O3-C4-Si6-C7 57°; C4-Si6-C8-C9 -55°; Si6-C8-C9-C10 177° | 3.69

## CC(=O)N[C@H]1CN[C@@H](S(=O)(=O)C2CCC2)c2nocc21

- 1: C1-C2-N4-C5 170°; C2-N4-C5-C6 165°; N7-C8-S9-O10 76°; C8-S9-C12-C13 67° | 0.00
- 2: C1-C2-N4-C5 -171°; C2-N4-C5-C6 79°; N7-C8-S9-O10 70°; C8-S9-C12-C13 72°; hydrogen bond N4-H···O10 2.10 Å | 1.22
- 3: C1-C2-N4-C5 -176°; C2-N4-C5-C6 89°; N7-C8-S9-O10 78°; C8-S9-C12-C13 -87° | 3.39
- 4: C1-C2-N4-C5 -177°; C2-N4-C5-C6 80°; N7-C8-S9-O10 49°; C8-S9-C12-C13 -71°; hydrogen bond N7-H···O10 2.29 Å | 4.19
- 5: C1-C2-N4-C5 169°; C2-N4-C5-C6 163°; N7-C8-S9-O10 62°; C8-S9-C12-C13 -63°; hydrogen bond N4-H···O10 2.27 Å | 4.74

## CC(=O)NCC[C@H](Cl)C(F)(F)F

- 1: C1-C2-N4-C5 -176°; C2-N4-C5-C6 -76°; N4-C5-C6-C7 -54°; C5-C6-C7-Cl8 -59°; C6-C7-C9-F10 59° | 0.00
- 2: C1-C2-N4-C5 -178°; C2-N4-C5-C6 76°; N4-C5-C6-C7 -173°; C5-C6-C7-Cl8 -62°; C6-C7-C9-F10 59° | 0.85
- 3: C1-C2-N4-C5 173°; C2-N4-C5-C6 95°; N4-C5-C6-C7 -74°; C5-C6-C7-Cl8 -73°; C6-C7-C9-F10 56° | 0.87
- 4: C1-C2-N4-C5 177°; C2-N4-C5-C6 76°; N4-C5-C6-C7 52°; C5-C6-C7-Cl8 -177°; C6-C7-C9-F10 50° | 1.55
- 5: C1-C2-N4-C5 172°; C2-N4-C5-C6 -72°; N4-C5-C6-C7 -61°; C5-C6-C7-Cl8 77°; C6-C7-C9-F10 -169° | 2.05

## CCO[C@H]1CCCC[C@@]23CC[C@H]2CC[C@H]13

- 1: C1-C2-O3-C4 -178°; C2-O3-C4-C5 83° | 0.00
- 2: C1-C2-O3-C4 85°; C2-O3-C4-C5 86° | 0.96
- 3: C1-C2-O3-C4 -69°; C2-O3-C4-C5 105° | 1.86
- 4: C1-C2-O3-C4 -178°; C2-O3-C4-C5 -61° | 2.04

## COc1ccc([C@H](Cc2ccc3ccccc3c2)NC(F)F)cc1

- 1: C1-O2-C3-C4 0°; C5-C6-C7-C8 -103°; C6-C7-C8-C9 178°; C7-C8-C9-C10 -72°; C6-C7-N19-C20 -66° | 0.00
- 2: C1-O2-C3-C4 -180°; C5-C6-C7-C8 -100°; C6-C7-C8-C9 62°; C7-C8-C9-C10 -91°; C6-C7-N19-C20 -67° | 0.53
- 3: C1-O2-C3-C4 0°; C5-C6-C7-C8 109°; C6-C7-C8-C9 -68°; C7-C8-C9-C10 -94°; C6-C7-N19-C20 -149° | 1.66
- 4: C1-O2-C3-C4 -179°; C5-C6-C7-C8 -92°; C6-C7-C8-C9 178°; C7-C8-C9-C10 -68°; C6-C7-N19-C20 -82° | 2.12
- 5: C1-O2-C3-C4 0°; C5-C6-C7-C8 -92°; C6-C7-C8-C9 -59°; C7-C8-C9-C10 -85°; C6-C7-N19-C20 -164° | 2.52

## CO[C@](O)(CC1CC1)B(O)O

- 1: C1-O2-C3-O4 -66°; O2-C3-O4-H15 -72°; O2-C3-C5-C6 62°; C3-C5-C6-C7 88°; O2-C3-B9-O10 57°; hydrogen bond O11-H···O4 2.11 Å | 0.00
- 2: C1-O2-C3-O4 -57°; O2-C3-O4-H15 -75°; O2-C3-C5-C6 64°; C3-C5-C6-C7 88°; O2-C3-B9-O10 41°; hydrogen bond O11-H···O4 2.22 Å | 0.68
- 3: C1-O2-C3-O4 -68°; O2-C3-O4-H15 -60°; O2-C3-C5-C6 70°; C3-C5-C6-C7 -78°; O2-C3-B9-O10 59°; hydrogen bond O11-H···O4 2.12 Å | 1.80